## Enthalpies of homolysis (calculated, isolated molecules, 298.15 K, machine-learned potential, ±2 kJ/mol)

### C=CCOC(=O)C(O)Cc1ccccc1

bond	radicals formed	enthalpy of homolysis (kJ/mol)
C-H	C=CCOC(=O)C(O)Cc1[c]cccc1 + [H]	472.1
C-H	C=CCOC(=O)C(O)Cc1c[c]ccc1 + [H]	470.8
C-H	C=CCOC(=O)C(O)Cc1cc[c]cc1 + [H]	470.7
C-H	[CH]=CCOC(=O)C(O)Cc1ccccc1 + [H]	467.4
O-H	C=CCOC(=O)C([O])Cc1ccccc1 + [H]	463.7
C-H	C=[C]COC(=O)C(O)Cc1ccccc1 + [H]	459.9
C-C	[CH2]C(O)C(=O)OCC=C + [c]1ccccc1	440.4
C-O	C=CC[O] + O=[C]C(O)Cc1ccccc1	429.6
C-C	[CH]=C + [CH2]OC(=O)C(O)Cc1ccccc1	420.5
C-H	C=CCOC(=O)C(O)[CH]c1ccccc1 + [H]	385.8
C-O	C=CCOC(=O)[CH]Cc1ccccc1 + [OH]	382.0
C-C	C=CCO[C]=O + O[CH]Cc1ccccc1	381.1
C-H	C=C[CH]OC(=O)C(O)Cc1ccccc1 + [H]	357.1
C-H	C=CCOC(=O)[C](O)Cc1ccccc1 + [H]	349.3
C-O	[CH2]C=C + [O]C(=O)C(O)Cc1ccccc1	320.8
C-C	C=CCOC(=O)[CH]O + [CH2]c1ccccc1	273.1

### COC(=O)C(Cl)CO

bond	radicals formed	enthalpy of homolysis (kJ/mol)
O-H	COC(=O)C(Cl)C[O] + [H]	450.5
C-H	[CH2]OC(=O)C(Cl)CO + [H]	424.4
C-O	C[O] + O=[C]C(Cl)CO	421.7
C-O	[CH2]C(Cl)C(=O)OC + [OH]	400.3
C-H	COC(=O)C(Cl)[CH]O + [H]	392.2
C-H	COC(=O)[C](Cl)CO + [H]	383.3
C-O	[CH3] + [O]C(=O)C(Cl)CO	376.7
C-C	CO[C]=O + OC[CH]Cl	376.1
C-C	COC(=O)[CH]Cl + [CH2]O	339.8
C-Cl	COC(=O)[CH]CO + [Cl]	321.4

### C=CC(F)C=O

bond	radicals formed	enthalpy of homolysis (kJ/mol)
C-H	[CH]=CC(F)C=O + [H]	469.6
C-H	C=[C]C(F)C=O + [H]	461.9
C-C	[CH]=C + O=C[CH]F	382.5
C-F	C=C[CH]C=O + [F]	380.9
C-H	C=CC(F)[C]=O + [H]	375.9
C-H	C=C[C](F)C=O + [H]	322.8
C-C	C=C[CH]F + [CH]=O	278.2

### C#CC1CCC(=O)C(C(F)(F)F)C1

bond	radicals formed	enthalpy of homolysis (kJ/mol)
C-H	[C]#CC1CCC(=O)C(C(F)(F)F)C1 + [H]	554.0
C-F	C#CC1CCC(=O)C([C](F)F)C1 + [F]	525.1
C-C	[C]#C + O=C1CC[CH]CC1C(F)(F)F	517.4
C-H	C#CC1[CH]C(C(F)(F)F)C(=O)CC1 + [H]	418.8
C-H	C#CC1[CH]CC(=O)C(C(F)(F)F)C1 + [H]	416.8
C-H	C#CC1CCC(=O)[C](C(F)(F)F)C1 + [H]	392.6
C-H	C#CC1C[CH]C(=O)C(C(F)(F)F)C1 + [H]	383.4
C-C	C#CC1C[CH]C(=O)CC1 + F[C](F)F	368.7
C-H	C#C[C]1CCC(=O)C(C(F)(F)F)C1 + [H]	366.2